**Enthalpies of isomers, computed (gas phase, 298.15 K)**

C3H3FO2S (±0.3 kcal/mol):

| isomer | ΔH relative to the lowest isomer listed (kcal/mol) |
| --- | --- |
| O=C(F)CC(=O)S | 0.0 |
| CSC(=O)C(=O)F | 7.0 |
| O=C(S)C(=O)CF | 19.0 |

C8H15NO2 (±0.2 kcal/mol):

| isomer | ΔH relative to the lowest isomer listed (kcal/mol) |
| --- | --- |
| CN(C)[C@@H]1CCC[C@@H]1C(=O)O | 0.0 |
| CN(C)[C@@H]1CCC[C@H]1C(=O)O | 0.5 |

C14H15N3O2S2 (±0.9 kcal/mol):

| isomer | ΔH relative to the lowest isomer listed (kcal/mol) |
| --- | --- |
| O=S(=O)(N[C@@H]1CCSc2nccnc2C1)c1ccccc1 | 0.0 |
| C=CC[C@@H](C(=O)c1sccc1NCC(C)=O)c1nncs1 | 22.9 |

C11H15N6O5PS (±0.3 kcal/mol):

| isomer | ΔH relative to the lowest isomer listed (kcal/mol) |
| --- | --- |
| CNc1nc([C@@H](NO)O[P@@](COc2cccnc2)C[N+](=O)[O-])ns1 | 0.0 |
| CNc1nc([C@@H](NO)O[P@](COc2cccnc2)C[N+](=O)[O-])ns1 | 6.2 |

C12H19N (±0.2 kcal/mol):

| isomer | ΔH relative to the lowest isomer listed (kcal/mol) |
| --- | --- |
| C(=N\[C@@]12CCCC[C@@H]1CC2)/C1CC1 | 0.0 |
| C(=N/[C@@]12CCCC[C@@H]1CC2)/C1CC1 | 2.2 |
| C(=N\[C@@]12CCCC[C@H]1CC2)/C1CC1 | 6.4 |
| C(=N/[C@@]12CCCC[C@H]1CC2)/C1CC1 | 8.0 |

C12H17NO2 (±0.7 kcal/mol):

| isomer | ΔH relative to the lowest isomer listed (kcal/mol) |
| --- | --- |
| CCCNC(=O)OCCc1ccccc1 | 0.0 |
| CC(C)COC(=O)Cc1ccc(N)cc1 | 1.6 |
| CCCC(=O)O[C@@H](C)Cc1ccncc1 | 5.4 |
| CC(C)CC(=O)NCOc1ccccc1 | 8.4 |
| COC(=O)C[C@@H](N)CCc1ccccc1 | 8.5 |
| CCc1cccc(C(=O)OCN(C)C)c1 | 13.7 |
| CN(C)COC(=O)CCc1ccccc1 | 15.2 |
| COC(=O)c1cccc(CCN(C)C)c1 | 20.3 |
| CC(=O)Oc1cccc(CCN(C)C)c1 | 20.8 |
| COCCN(C=O)CCc1ccccc1 | 25.1 |
| N[C@@](O)(CC1CCC1)Oc1ccccc1 | 32.3 |
| OC[C@@H]1CN(Cc2ccccc2)CCO1 | 33.1 |

C8H15NO2 (±0.2 kcal/mol):

| isomer | ΔH relative to the lowest isomer listed (kcal/mol) |
| --- | --- |
| NC(=O)[C@@H]1CCC[C@H](CO)C1 | 0.0 |
| NC(=O)[C@@H]1CCC[C@@H](CO)C1 | 1.4 |

C17H21NO3S (±0.3 kcal/mol):

| isomer | ΔH relative to the lowest isomer listed (kcal/mol) |
| --- | --- |
| COC(=O)N(C(=O)[C@@]12CC[C@@H]1[C@@](C)(S)CC2)c1ccccc1 | 0.0 |
| COC(=O)N(C(=O)[C@@]12CC[C@@H]1[C@](C)(S)CC2)c1ccccc1 | 0.7 |
| COC(=O)N(C(=O)[C@@]12CC[C@H]1[C@](C)(S)CC2)c1ccccc1 | 28.3 |